## Electron affinities of radicals (calculated, isolated molecules, 298.15 K, machine-learned potential, ±2 kJ/mol)

radical: anion | electron affinity (kJ/mol)
CC(=O)[CH]NC(=O)OCC(C)C: CC(=O)[CH-]NC(=O)OCC(C)C | 168.9
[CH2]C(=O)CNC(=O)OCC(C)C: [CH2-]C(=O)CNC(=O)OCC(C)C | 225.5
CC(=O)C[N]C(=O)OCC(C)C: CC(=O)C[N-]C(=O)OCC(C)C | 300.6